## Calculated conformers (gas phase, atoms numbered as in the SMILES, hydrogens last, ±0.1 kcal/mol)

### NCc1nccc([C@H](N)Cn2nnc(C=O)n2)n1

{"conformer": "1", "shape": "H19-N1-C2-C3 60°; N1-C2-C3-N4 -68°; C6-C7-C8-N9 -127°; C7-C8-N9-H26 -43°; C7-C8-C10-N11 -46°", "delta_e_kcal_per_mol": 0.00}
{"conformer": "2", "shape": "H19-N1-C2-C3 56°; N1-C2-C3-N4 -70°; C6-C7-C8-N9 -139°; C7-C8-N9-H26 60°; C7-C8-C10-N11 52°", "delta_e_kcal_per_mol": 0.81}
{"conformer": "3", "shape": "H19-N1-C2-C3 66°; N1-C2-C3-N4 38°; C6-C7-C8-N9 12°; C7-C8-N9-H26 73°; C7-C8-C10-N11 -166°; hydrogen bond N9-H···N17 2.26 Å", "delta_e_kcal_per_mol": 0.97}
{"conformer": "4", "shape": "H19-N1-C2-C3 -50°; N1-C2-C3-N4 -157°; C6-C7-C8-N9 -137°; C7-C8-N9-H26 76°; C7-C8-C10-N11 -57°", "delta_e_kcal_per_mol": 1.20}
{"conformer": "5", "shape": "H19-N1-C2-C3 63°; N1-C2-C3-N4 -155°; C6-C7-C8-N9 -133°; C7-C8-N9-H26 -43°; C7-C8-C10-N11 -54°", "delta_e_kcal_per_mol": 1.25}

### NCc1nccc2nn[nH]c12

{"conformer": "1", "shape": "H12-N1-C2-C3 -75°; N1-C2-C3-N4 152°", "delta_e_kcal_per_mol": 0.00}
{"conformer": "2", "shape": "H12-N1-C2-C3 -50°; N1-C2-C3-N4 15°", "delta_e_kcal_per_mol": 3.80}
{"conformer": "3", "shape": "H12-N1-C2-C3 180°; N1-C2-C3-N4 -104°", "delta_e_kcal_per_mol": 6.85}

### NCc1ncccc1[C@H](C=O)S(N)(=O)=O

{"conformer": "1", "shape": "H16-N1-C2-C3 -179°; N1-C2-C3-N4 -115°; C7-C8-C9-C10 46°; C8-C9-C10-O11 -144°; C8-C9-S12-N13 180°; hydrogen bond N13-H···O11 2.19 Å", "delta_e_kcal_per_mol": 0.00}
{"conformer": "2", "shape": "H16-N1-C2-C3 64°; N1-C2-C3-N4 -119°; C7-C8-C9-C10 43°; C8-C9-C10-O11 8°; C8-C9-S12-N13 64°", "delta_e_kcal_per_mol": 0.59}
{"conformer": "3", "shape": "H16-N1-C2-C3 -178°; N1-C2-C3-N4 -76°; C7-C8-C9-C10 -115°; C8-C9-C10-O11 0°; C8-C9-S12-N13 -17°; hydrogen bond N13-H···N1 1.97 Å", "delta_e_kcal_per_mol": 0.68}
{"conformer": "4", "shape": "H16-N1-C2-C3 -165°; N1-C2-C3-N4 129°; C7-C8-C9-C10 54°; C8-C9-C10-O11 167°; C8-C9-S12-N13 -166°", "delta_e_kcal_per_mol": 0.90}
{"conformer": "5", "shape": "H16-N1-C2-C3 177°; N1-C2-C3-N4 89°; C7-C8-C9-C10 -138°; C8-C9-C10-O11 -135°; C8-C9-S12-N13 -174°", "delta_e_kcal_per_mol": 2.14}